**Acidities (computed, gas phase, 298.15 K, ±0.02 eV)**

O=C(O)CC1CCC(Oc2ccccc2)C1=O

ion formed	atom	deprotonation enthalpy (eV)
O=C([O-])CC1CCC(Oc2ccccc2)C1=O	O	14.380
O=C(O)C[C-]1CCC(Oc2ccccc2)C1=O	C	14.474
O=C(O)[CH-]C1CCC(Oc2ccccc2)C1=O	C	15.391

NCc1cccnc1N

ion formed	atom	deprotonation enthalpy (eV)
[NH-]c1ncccc1CN	N	15.540

CC(C)(C)C(N)C(=O)OCC(N)=O

ion formed	atom	deprotonation enthalpy (eV)
CC(C)(C)C(N)C(=O)OCC([NH-])=O	N	15.125
CC(C)(C)[C-](N)C(=O)OCC(N)=O	C	15.539
CC(C)(C)C(N)C(=O)O[CH-]C(N)=O	C	15.869

O=C(NCF)c1cccc([N+](=O)[O-])c1

ion formed	atom	deprotonation enthalpy (eV)
O=C([N-]CF)c1cccc([N+](=O)[O-])c1	N	14.583

N#CC(OC(=O)c1nnon1)S(N)(=O)=O

ion formed	atom	deprotonation enthalpy (eV)
N#CC(OC(=O)c1nnon1)S([NH-])(=O)=O	N	13.938
N#C[C-](OC(=O)c1nnon1)S(N)(=O)=O	C	14.192

NC(C(=O)OCCO)[N+](=O)[O-]

ion formed	atom	deprotonation enthalpy (eV)
N[C-](C(=O)OCCO)[N+](=O)[O-]	C	14.465
NC(C(=O)OCC[O-])[N+](=O)[O-]	O	15.397

COC(O)CC1CCC1

ion formed	atom	deprotonation enthalpy (eV)
COC([O-])CC1CCC1	O	15.775

O=C(COc1ccccc1)SCC1CO1

ion formed	atom	deprotonation enthalpy (eV)
O=C([CH-]Oc1ccccc1)SCC1CO1	C	15.153

CC(=O)NNC1CC(Oc2ncc(Cl)cn2)C1

ion formed	atom	deprotonation enthalpy (eV)
CC(=O)[N-]NC1CC(Oc2ncc(Cl)cn2)C1	N	15.126
[CH2-]C(=O)NNC1CC(Oc2ncc(Cl)cn2)C1	C	15.891
CC(=O)N[N-]C1CC(Oc2ncc(Cl)cn2)C1	N	15.895

COC(=O)OCC#N

ion formed	atom	deprotonation enthalpy (eV)
COC(=O)O[CH-]C#N	C	15.809